Proton affinities, calculated (isolated molecules, 298.15 K, machine-learned potential, ±0.02 eV)

O=C1NC(=O)C(S)N1:

ion formed: atom, proton affinity (eV)
O=C1NC(=[OH+])NC1S: O, 8.444
O=C1NC(=[OH+])C(S)N1: O, 8.408
O=C1NC(=O)C([SH2+])N1: S, 7.742

CSCCCCC1CC1:

C[SH+]CCCCC1CC1: S, 8.934

O=[N+]([O-])c1snnc1F:

O=[N+]([O-])c1sn[nH+]c1F: N, 8.013
O=[N+]([O-])c1s[nH+]nc1F: N, 7.824

CN(C)CCCCBr:

C[NH+](C)CCCCBr: N, 10.103

COC=CCBr:

C[OH+]C=CCBr: O, 8.160

COCCC[N+](=O)[O-]:

C[OH+]CCC[N+](=O)[O-]: O, 8.768

C=Cc1ncc(C#N)cn1:

C=Cc1ncc(C#N)c[nH+]1: N, 8.926
C=Cc1ncc(C#[NH+])cn1: N, 8.158

CC(C)CNc1cccc(O)c1:

CC(C)C[NH2+]c1cccc(O)c1: N, 9.671
CC(C)CNc1cccc([OH2+])c1: O, 8.022

Nc1ccc2ccc(CO)cc2n1:

Nc1ccc2ccc(CO)cc2[nH+]1: N, 10.183
[NH3+]c1ccc2ccc(CO)cc2n1: N, 9.193
Nc1ccc2ccc(C[OH2+])cc2n1: O, 8.492

C#CCC1NC1c1ccc(N)cc1:

C#CCC1[NH2+]C1c1ccc(N)cc1: N, 10.009
C#CCC1NC1c1ccc([NH3+])cc1: N, 9.293